Computed positions (Å), relaxed molecules. Atoms in no particular order

C1: at (0.78, -0.67, -1.82)
H2: at (-0.33, -3.35, -1.80)
C3: at (-0.66, 1.48, 2.50)
C4: at (-0.03, 0.40, 0.30)
O5: at (-1.49, 0.42, 2.91)
O6: at (-0.07, -0.70, 0.80)
H7: at (-1.63, 1.73, 0.60)
H8: at (-1.15, -0.37, 2.47)
C9: at (1.84, 1.27, 3.46)
C10: at (-0.56, -1.28, -2.18)
H11: at (-1.10, 2.39, 2.91)
H12: at (-0.05, 2.50, 0.69)
H13: at (1.58, 1.10, -0.86)
O14: at (-1.58, -0.64, -2.09)
H15: at (0.01, 1.34, -1.61)
H16: at (0.25, -2.86, -3.38)
C17: at (0.62, 0.62, -1.05)
H18: at (2.82, 1.19, 3.85)
C19: at (-0.61, 1.61, 0.98)
H20: at (1.35, -1.40, -1.24)
H21: at (-1.50, -2.97, -3.08)
C22: at (-0.54, -2.70, -2.66)
H23: at (1.33, -0.50, -2.75)
C24: at (0.71, 1.37, 3.04)

Bonds of each atom but hydrogen, with their lengths:
C1: C10 1.52, C17 1.51, H20 1.09, H23 1.09
C3: O5 1.41, H11 1.09, C19 1.53, C24 1.48
C4: O6 1.21, C17 1.51, C19 1.50
O5: C3 1.41, H8 0.97
O6: C4 1.21
C9: H18 1.06, C24 1.21
C10: C1 1.52, O14 1.21, C22 1.50
O14: C10 1.21
C17: C1 1.51, C4 1.51, H13 1.09, H15 1.10
C19: C3 1.53, C4 1.50, H7 1.10, H12 1.09
C22: H2 1.10, C10 1.50, H16 1.08, H21 1.08
C24: C3 1.48, C9 1.21

Double bonds: C4=O6, C10=O14
Triple bond: C9#C24

C3 [C@H]: H11, O5, C19 anticlockwise seen from C24

SMILES: C#C[C@H](O)CC(=O)CCC(C)=O

Atoms in the order of the SMILES: C9, C24, C3, O5, C19, C4, O6, C17, C1, C10, C22, O14

O1: at (1.21, -0.85, 1.33)
H2: at (0.38, 0.16, 2.86)
H3: at (1.54, 1.95, 1.48)
H4: at (0.83, -0.35, -0.64)
H5: at (3.12, -1.25, -0.38)
H6: at (-0.74, -0.14, 1.52)
C7: at (0.61, 1.49, 1.20)
C8: at (-0.19, -2.14, -0.12)
H9: at (-1.39, 2.53, -1.96)
C10: at (-1.32, -1.82, -0.76)
C11: at (0.28, 0.14, 1.77)
H12: at (2.46, -2.80, 0.16)
C13: at (1.00, -1.24, -0.02)
H14: at (-1.42, -0.86, -1.25)
O15: at (-1.37, 1.68, -0.07)
C16: at (-2.00, 2.48, -1.06)
H17: at (-0.10, -3.10, 0.39)
C18: at (2.27, -1.93, -0.47)
H19: at (-2.16, -2.50, -0.81)
H20: at (-2.95, 2.01, -1.29)
H21: at (-2.18, 3.49, -0.68)
H22: at (2.19, -2.26, -1.50)
C23: at (-0.17, 2.16, 0.35)
H24: at (0.11, 3.13, -0.05)

Bonds of each atom but hydrogen, with their lengths:
O1: C11 1.43, C13 1.42
C7: H3 1.07, C11 1.50, C23 1.33
C8: C10 1.34, C13 1.50, H17 1.09
C10: C8 1.34, H14 1.08, H19 1.08
C11: O1 1.43, H2 1.09, H6 1.09, C7 1.50
C13: O1 1.42, H4 1.10, C8 1.50, C18 1.51
O15: C16 1.42, C23 1.36
C16: H9 1.09, O15 1.42, H20 1.08, H21 1.09
C18: H5 1.09, H12 1.09, C13 1.51, H22 1.08
C23: C7 1.33, O15 1.36, H24 1.09

Double bonds: C7=C23, C8=C10

C13 [C@H]: H4, C18, O1 anticlockwise seen from C8
C7=C23 Z: C11 and O15 on the same side

SMILES: C=C[C@H](C)OC/C=C\OC

Atoms in the order of the SMILES: C10, C8, C13, C18, O1, C11, C7, C23, O15, C16

C1: at (0.24, 0.88, 0.91)
C2: at (0.33, -0.48, 0.29)
H3: at (0.67, 1.62, 0.22)
F4: at (-1.71, -0.32, -0.86)
F5: at (0.11, 0.25, -1.92)
S6: at (1.11, -1.75, 0.91)
H7: at (-0.80, 1.15, 1.05)
H8: at (-0.32, -1.64, -1.43)
C9: at (-0.40, -0.63, -1.03)
H10: at (0.77, 0.91, 1.85)

Bonds of each atom but hydrogen, with their lengths:
C1: C2 1.50, H3 1.10, H7 1.08, H10 1.08
C2: C1 1.50, S6 1.61, C9 1.52
F4: C9 1.36
F5: C9 1.35
S6: C2 1.61
C9: C2 1.52, F4 1.36, F5 1.35, H8 1.09

Double bond: C2=S6

SMILES: CC(=S)C(F)F

Atoms in the order of the SMILES: C1, C2, S6, C9, F4, F5

F1: at (3.85, 2.33, 0.71)
O2: at (-1.42, -2.92, -0.20)
H3: at (2.89, 0.14, 0.59)
H4: at (-2.65, -0.09, -0.65)
F5: at (2.45, 3.80, -0.02)
O6: at (-3.52, -2.51, -0.92)
O7: at (2.03, 1.72, -0.43)
F8: at (1.94, 2.54, 1.65)
O9: at (-1.22, -0.39, 0.82)
O10: at (0.89, 0.04, 0.71)
C11: at (-2.43, -0.76, 0.18)
H12: at (-3.43, -3.42, -1.22)
H13: at (-3.20, -0.67, 0.93)
H14: at (2.05, -0.20, -0.97)
O15: at (-0.27, -0.18, -1.23)
C16: at (-0.21, -0.18, -0.03)
C17: at (2.56, 2.58, 0.47)
C18: at (-2.36, -2.18, -0.32)
C19: at (2.04, 0.36, -0.05)

Bonds of each atom but hydrogen, with their lengths:
F1: C17 1.34
O2: C18 1.20
F5: C17 1.32
O6: H12 0.96, C18 1.35
O7: C17 1.35, C19 1.41
F8: C17 1.33
O9: C11 1.42, C16 1.34
O10: C16 1.34, C19 1.42
C11: H4 1.09, O9 1.42, H13 1.08, C18 1.51
O15: C16 1.20
C16: O9 1.34, O10 1.34, O15 1.20
C17: F1 1.34, F5 1.32, O7 1.35, F8 1.33
C18: O2 1.20, O6 1.35, C11 1.51
C19: H3 1.09, O7 1.41, O10 1.42, H14 1.08

Double bonds: O2=C18, O15=C16

SMILES: O=C(O)COC(=O)OCOC(F)(F)F

Atoms in the order of the SMILES: O2, C18, O6, C11, O9, C16, O15, O10, C19, O7, C17, F5, F8, F1

H1: at (-2.30, 0.83, -1.54)
H2: at (3.69, -2.14, 0.01)
C3: at (-1.17, 1.53, 0.14)
H4: at (-0.18, 2.52, 1.76)
Cl5: at (-2.53, 5.65, -1.09)
C6: at (-2.01, 4.07, -0.61)
C7: at (0.98, -2.35, 1.90)
C8: at (2.94, -1.40, -0.28)
H9: at (1.33, -1.51, 2.51)
C10: at (0.85, -3.56, -0.91)
H11: at (3.15, -0.48, 0.26)
H12: at (-0.07, -2.53, 2.13)
C13: at (-0.69, 0.18, 0.53)
C14: at (-2.41, 2.97, -1.36)
H15: at (-0.17, -3.91, -0.72)
H16: at (-0.91, 4.79, 1.08)
H17: at (1.55, -3.23, 2.21)
H18: at (0.04, -0.28, -1.45)
H19: at (-0.44, 0.07, 1.58)
Si20: at (1.22, -2.02, 0.08)
C21: at (-0.80, 2.65, 0.88)
O22: at (-1.38, -0.93, -0.02)
C23: at (-0.01, -0.70, -0.44)
C24: at (-1.98, 1.70, -0.98)
H25: at (1.53, -4.37, -0.64)
H26: at (-3.04, 3.10, -2.22)
H27: at (0.95, -3.38, -1.98)
H28: at (3.07, -1.20, -1.35)
C29: at (-1.21, 3.92, 0.51)

Bonds of each atom but hydrogen, with their lengths:
C3: C13 1.48, C21 1.39, C24 1.39
Cl5: C6 1.73
C6: Cl5 1.73, C14 1.39, C29 1.38
C7: H9 1.10, H12 1.09, H17 1.09, Si20 1.87
C8: H2 1.09, H11 1.09, Si20 1.86, H28 1.10
C10: H15 1.09, Si20 1.87, H25 1.09, H27 1.09
C13: C3 1.48, H19 1.08, O22 1.42, C23 1.48
C14: C6 1.39, C24 1.39, H26 1.07
Si20: C7 1.87, C8 1.86, C10 1.87, C23 1.88
C21: C3 1.39, H4 1.08, C29 1.38
O22: C13 1.42, C23 1.45
C23: C13 1.48, H18 1.09, Si20 1.88, O22 1.45
C24: H1 1.08, C3 1.39, C14 1.39
C29: C6 1.38, H16 1.08, C21 1.38

Aromatic bonds: C3:C21, C3:C24, C6:C14, C6:C29, C14:C24, C21:C29

SMILES: C[Si](C)(C)[C@H]1O[C@@H]1c1ccc(Cl)cc1

Atoms in the order of the SMILES: C7, Si20, C10, C8, C23, O22, C13, C3, C24, C14, C6, Cl5, C29, C21

C1: at (-0.36, 0.09, 1.93)
H2: at (-0.49, -1.23, -1.49)
C3: at (1.53, -1.23, -2.09)
H4: at (2.28, -0.44, -2.12)
F5: at (1.15, -3.34, -1.12)
H6: at (0.59, -0.30, 1.56)
H7: at (-1.11, -0.70, 1.85)
H8: at (-0.24, 0.33, 2.98)
H9: at (-2.91, 1.15, 1.65)
H10: at (-1.98, 2.15, 2.76)
F11: at (2.36, -1.95, 0.01)
H12: at (-2.42, 2.78, 1.17)
C13: at (0.33, 0.57, -0.95)
C14: at (-2.10, 1.89, 1.71)
C15: at (-0.98, 0.99, -0.34)
H16: at (1.37, -1.63, -3.09)
C17: at (-0.81, 1.32, 1.15)
F18: at (3.16, -2.88, -1.76)
O19: at (1.32, 1.27, -0.93)
H20: at (-1.74, 0.22, -0.46)
H21: at (-1.32, 1.88, -0.87)
N22: at (0.33, -0.67, -1.54)
C23: at (2.06, -2.35, -1.23)
H24: at (-0.03, 2.08, 1.22)

Bonds of each atom but hydrogen, with their lengths:
C1: H6 1.09, H7 1.09, H8 1.08, C17 1.52
C3: H4 1.09, H16 1.09, N22 1.43, C23 1.51
F5: C23 1.35
F11: C23 1.34
C13: C15 1.50, O19 1.21, N22 1.37
C14: H9 1.10, H10 1.09, H12 1.09, C17 1.52
C15: C13 1.50, C17 1.54, H20 1.09, H21 1.09
C17: C1 1.52, C14 1.52, C15 1.54, H24 1.09
F18: C23 1.33
O19: C13 1.21
N22: H2 0.99, C3 1.43, C13 1.37
C23: C3 1.51, F5 1.35, F11 1.34, F18 1.33

Double bond: C13=O19

SMILES: CC(C)CC(=O)NCC(F)(F)F

Atoms in the order of the SMILES: C14, C17, C1, C15, C13, O19, N22, C3, C23, F5, F18, F11

C1: at (0.38, 0.38, -0.06)
H2: at (-2.43, -1.76, 2.90)
O3: at (-4.22, 0.08, -1.49)
H4: at (-1.72, -1.03, -0.84)
C5: at (4.48, -0.98, -0.28)
H6: at (-3.67, -1.39, 0.74)
C7: at (3.05, -0.52, -0.20)
H8: at (4.87, -1.23, 0.70)
O9: at (-2.99, 0.12, 2.06)
H10: at (3.22, 0.25, 1.80)
H11: at (5.11, -0.19, -0.70)
H12: at (-3.05, 2.33, -2.18)
H13: at (4.57, -1.85, -0.92)
C14: at (-2.80, -0.77, 0.96)
C15: at (-2.09, -0.99, 2.22)
C16: at (-2.13, -0.20, -0.25)
C17: at (-1.35, 1.97, -0.98)
H18: at (2.54, -1.17, -2.18)
H19: at (-1.04, -0.72, 2.28)
H20: at (0.22, -0.38, -2.07)
C21: at (2.18, -0.69, -1.28)
N22: at (-2.59, 1.70, -1.54)
C23: at (-3.14, 0.50, -1.15)
O24: at (-0.68, 2.94, -1.23)
H25: at (-1.23, 1.29, 1.00)
C26: at (1.24, 0.55, 1.01)
H27: at (0.89, 1.04, 1.91)
C28: at (0.87, -0.24, -1.21)
C29: at (2.56, 0.11, 0.95)
C30: at (-1.04, 0.85, 0.02)

Bonds of each atom but hydrogen, with their lengths:
C1: C26 1.38, C28 1.40, C30 1.50
O3: C23 1.21
C5: C7 1.50, H8 1.08, H11 1.09, H13 1.08
C7: C5 1.50, C21 1.40, C29 1.40
O9: C14 1.43, C15 1.44
C14: H6 1.09, O9 1.43, C15 1.46, C16 1.50
C15: H2 1.08, O9 1.44, C14 1.46, H19 1.09
C16: H4 1.10, C14 1.50, C23 1.52, C30 1.54
C17: N22 1.39, O24 1.21, C30 1.53
C21: C7 1.40, H18 1.08, C28 1.39
N22: H12 1.01, C17 1.39, C23 1.38
C23: O3 1.21, C16 1.52, N22 1.38
O24: C17 1.21
C26: C1 1.38, H27 1.08, C29 1.39
C28: C1 1.40, H20 1.09, C21 1.39
C29: C7 1.40, H10 1.09, C26 1.39
C30: C1 1.50, C16 1.54, C17 1.53, H25 1.09

Double bonds: O3=C23, C17=O24
Aromatic bonds: C1:C26, C1:C28, C7:C21, C7:C29, C21:C28, C26:C29

SMILES: Cc1ccc([C@H]2C(=O)NC(=O)[C@@H]2[C@H]2CO2)cc1

Atoms in the order of the SMILES: C5, C7, C21, C28, C1, C30, C17, O24, N22, C23, O3, C16, C14, C15, O9, C26, C29

H1: at (-1.52, 1.46, 1.11)
H2: at (0.33, -2.45, 0.08)
C3: at (1.23, 0.90, -0.88)
H4: at (1.34, 0.85, 1.87)
C5: at (0.79, 0.02, 1.42)
H6: at (-0.14, 2.51, 0.79)
C7: at (-0.72, -0.64, -0.51)
C8: at (0.15, 0.49, 0.11)
C9: at (-1.86, -0.96, 0.36)
C10: at (0.04, -1.92, -0.82)
H11: at (-1.22, 2.05, -0.53)
H12: at (1.76, 1.77, -0.50)
H13: at (0.04, -0.31, 2.13)
H14: at (1.50, -0.79, 1.26)
F15: at (-0.78, -2.76, -1.56)
H16: at (0.91, -1.71, -1.43)
H17: at (-1.13, -0.27, -1.45)
H18: at (1.97, 0.11, -1.04)
N19: at (-2.73, -1.21, 1.08)
H20: at (0.80, 1.16, -1.85)
C21: at (-0.74, 1.70, 0.38)

Bonds of each atom but hydrogen, with their lengths:
C3: C8 1.52, H12 1.09, H18 1.09, H20 1.09
C5: H4 1.09, C8 1.53, H13 1.08, H14 1.09
C7: C8 1.56, C9 1.47, C10 1.52, H17 1.09
C8: C3 1.52, C5 1.53, C7 1.56, C21 1.53
C9: C7 1.47, N19 1.16
C10: H2 1.08, C7 1.52, F15 1.39, H16 1.08
F15: C10 1.39
N19: C9 1.16
C21: H1 1.09, H6 1.09, C8 1.53, H11 1.09

Triple bond: C9#N19

C7 [C@H]: H17, C9, C10 anticlockwise seen from C8

SMILES: CC(C)(C)[C@H](C#N)CF

Atoms in the order of the SMILES: C3, C8, C5, C21, C7, C9, N19, C10, F15